Calculated proton affinity by substituent (isolated molecules, 298.15 K, from a machine-learned potential, ±0.02 eV):

| substituent | molecule | product | proton affinity (eV) |
| --- | --- | --- | --- |
| vinyl | C=CCNC(=O)NCBr | C=CCNC(=[OH+])NCBr | 9.303 |
| mercapto | O=C(NCS)NCBr | [OH+]=C(NCS)NCBr | 9.123 |
| tert-butyl | CC(C)(C)CNC(=O)NCBr | CC(C)(C)CNC(=[OH+])NCBr | 9.331 |
| carboxy | O=C(O)CNC(=O)NCBr | O=C(O)CNC(=[OH+])NCBr | 9.351 |
| acetamido | CC(=O)NCNC(=O)NCBr | CC(=O)NCNC(=[OH+])NCBr | 9.755 |
| methyl | CCNC(=O)NCBr | CCNC(=[OH+])NCBr | 9.256 |
| hydroxy | O=C(NCO)NCBr | OCNC(=[OH+])NCBr | 9.131 |
| acetoxy | CC(=O)OCNC(=O)NCBr | CC(=O)OCNC(=[OH+])NCBr | 9.343 |
| phenyl | O=C(NCBr)NCc1ccccc1 | [OH+]=C(NCBr)NCc1ccccc1 | 9.453 |
| carbamoyl | NC(=O)CNC(=O)NCBr | NC(=O)CNC(=[OH+])NCBr | 9.628 |
| amino | NCNC(=O)NCBr | NCNC(=[OH+])NCBr | 9.502 |
| hydroxymethyl | O=C(NCBr)NCCO | OCCNC(=[OH+])NCBr | 9.660 |
| benzyl | O=C(NCBr)NCCc1ccccc1 | [OH+]=C(NCBr)NCCc1ccccc1 | 9.320 |
| nitro | O=C(NCBr)NC[N+](=O)[O-] | O=[N+]([O-])CNC(=[OH+])NCBr | 8.781 |
| H | CNC(=O)NCBr | CNC(=[OH+])NCBr | 9.198 |
| fluoro | O=C(NCF)NCBr | [OH+]=C(NCF)NCBr | 8.971 |
| bromo | O=C(NCBr)NCBr | [OH+]=C(NCBr)NCBr | 8.991 |
| methoxy | COCNC(=O)NCBr | COCNC(=[OH+])NCBr | 9.354 |
| formyl | O=CCNC(=O)NCBr | O=CCNC(=[OH+])NCBr | 9.220 |
| isopropyl | CC(C)CNC(=O)NCBr | CC(C)CNC(=[OH+])NCBr | 9.286 |
| acetyl | CC(=O)CNC(=O)NCBr | CC(=O)CNC(=[OH+])NCBr | 9.412 |
| ethynyl | C#CCNC(=O)NCBr | C#CCNC(=[OH+])NCBr | 9.225 |
| methylsulfonyl | CS(=O)(=O)CNC(=O)NCBr | CS(=O)(=O)CNC(=[OH+])NCBr | 9.203 |
| methoxycarbonyl | COC(=O)CNC(=O)NCBr | COC(=O)CNC(=[OH+])NCBr | 9.424 |
| trifluoromethyl | O=C(NCBr)NCC(F)(F)F | [OH+]=C(NCBr)NCC(F)(F)F | 8.920 |
| methylthio | CSCNC(=O)NCBr | CSCNC(=[OH+])NCBr | 9.351 |
| cyclopropyl | O=C(NCBr)NCC1CC1 | [OH+]=C(NCBr)NCC1CC1 | 9.303 |
| chloro | O=C(NCCl)NCBr | [OH+]=C(NCCl)NCBr | 9.003 |
| cyano | N#CCNC(=O)NCBr | N#CCNC(=[OH+])NCBr | 8.841 |
| ethyl | CCCNC(=O)NCBr | CCCNC(=[OH+])NCBr | 9.257 |